## Conformers (computed, isolated molecules, atoms numbered as in the SMILES, hydrogens last, machine-learned potential, ±0.1 kcal/mol)

### NCc1c(Br)cccc1[C@@H](CO)[C@@H](/N=C\c1nnon1)NO

conformer: shape, energy above the lowest (kcal/mol)
1: H23-N1-C2-C3 -178°; N1-C2-C3-C4 105°; C8-C9-C10-C11 -51°; C9-C10-C11-O12 81°; C10-C11-O12-H33 73°, 0.00
2: H23-N1-C2-C3 -69°; N1-C2-C3-C4 84°; C8-C9-C10-C11 -118°; C9-C10-C11-O12 31°; C10-C11-O12-H33 -89°; hydrogen bond O12-H···N1 2.06 Å, 4.01
3: H23-N1-C2-C3 180°; N1-C2-C3-C4 101°; C8-C9-C10-C11 -70°; C9-C10-C11-O12 -59°; C10-C11-O12-H33 -25°; hydrogen bond O12-H···N1 1.94 Å, 5.12
4: H23-N1-C2-C3 -71°; N1-C2-C3-C4 79°; C8-C9-C10-C11 107°; C9-C10-C11-O12 -158°; C10-C11-O12-H33 -55°; hydrogen bond N1-H···N14 2.30 Å; hydrogen bond N21-H···N17 2.03 Å, 5.74

### NCc1c(Br)cccc1[C@@H](CO)[C@H](/N=C/c1nnon1)NO

1: H23-N1-C2-C3 -65°; N1-C2-C3-C4 101°; C8-C9-C10-C11 -69°; C9-C10-C11-O12 -53°; C10-C11-O12-H33 -33°; hydrogen bond O12-H···N1 1.97 Å, 0.00
2: H23-N1-C2-C3 55°; N1-C2-C3-C4 -85°; C8-C9-C10-C11 106°; C9-C10-C11-O12 86°; C10-C11-O12-H33 -75°; hydrogen bond O12-H···N1 1.85 Å, 1.25
3: H23-N1-C2-C3 -62°; N1-C2-C3-C4 88°; C8-C9-C10-C11 -56°; C9-C10-C11-O12 -159°; C10-C11-O12-H33 -68°; hydrogen bond O12-H···N14 2.09 Å, 3.06
4: H23-N1-C2-C3 62°; N1-C2-C3-C4 84°; C8-C9-C10-C11 -43°; C9-C10-C11-O12 71°; C10-C11-O12-H33 34°, 5.95
5: H23-N1-C2-C3 49°; N1-C2-C3-C4 74°; C8-C9-C10-C11 103°; C9-C10-C11-O12 81°; C10-C11-O12-H33 -87°; hydrogen bond N1-H···O22 2.19 Å, 7.48

### NCc1c(Br)cccc1[C@@H](CO)[C@H](/N=C\c1nnon1)NO

1: H23-N1-C2-C3 52°; N1-C2-C3-C4 -85°; C8-C9-C10-C11 113°; C9-C10-C11-O12 85°; C10-C11-O12-H33 -82°; hydrogen bond O12-H···N1 1.85 Å, 0.00
2: H23-N1-C2-C3 -54°; N1-C2-C3-C4 81°; C8-C9-C10-C11 106°; C9-C10-C11-O12 -177°; C10-C11-O12-H33 -75°; hydrogen bond O12-H···N14 2.11 Å, 0.56
3: H23-N1-C2-C3 -62°; N1-C2-C3-C4 84°; C8-C9-C10-C11 -69°; C9-C10-C11-O12 175°; C10-C11-O12-H33 -79°; hydrogen bond O12-H···N14 2.19 Å, 2.23
4: H23-N1-C2-C3 175°; N1-C2-C3-C4 -94°; C8-C9-C10-C11 -73°; C9-C10-C11-O12 -62°; C10-C11-O12-H33 66°, 2.50
5: H23-N1-C2-C3 178°; N1-C2-C3-C4 101°; C8-C9-C10-C11 -69°; C9-C10-C11-O12 -52°; C10-C11-O12-H33 -34°; hydrogen bond O12-H···N1 1.97 Å, 2.79

### C=CO[C@@H](/C=C/[C@H]1CO1)C1CCC1

1: C1-C2-O3-C4 -7°; C2-O3-C4-C5 82°; O3-C4-C5-C6 8°; C5-C6-C7-C8 -72°; O3-C4-C10-C11 -54°, 0.00
2: C1-C2-O3-C4 -173°; C2-O3-C4-C5 77°; O3-C4-C5-C6 6°; C5-C6-C7-C8 -71°; O3-C4-C10-C11 68°, 0.89
3: C1-C2-O3-C4 -6°; C2-O3-C4-C5 80°; O3-C4-C5-C6 11°; C5-C6-C7-C8 -72°; O3-C4-C10-C11 -174°, 1.15
4: C1-C2-O3-C4 -174°; C2-O3-C4-C5 70°; O3-C4-C5-C6 -123°; C5-C6-C7-C8 -67°; O3-C4-C10-C11 67°, 1.18
5: C1-C2-O3-C4 0°; C2-O3-C4-C5 74°; O3-C4-C5-C6 -140°; C5-C6-C7-C8 -68°; O3-C4-C10-C11 178°, 1.19

### C=CO[C@@H](/C=C\[C@H]1CO1)C1CCC1

1: C1-C2-O3-C4 -1°; C2-O3-C4-C5 78°; O3-C4-C5-C6 -135°; C5-C6-C7-C8 147°; O3-C4-C10-C11 -55°, 0.00
2: C1-C2-O3-C4 -1°; C2-O3-C4-C5 76°; O3-C4-C5-C6 -148°; C5-C6-C7-C8 -87°; O3-C4-C10-C11 -53°, 0.36
3: C1-C2-O3-C4 -2°; C2-O3-C4-C5 78°; O3-C4-C5-C6 -143°; C5-C6-C7-C8 -88°; O3-C4-C10-C11 -54°, 0.41
4: C1-C2-O3-C4 -4°; C2-O3-C4-C5 75°; O3-C4-C5-C6 31°; C5-C6-C7-C8 145°; O3-C4-C10-C11 54°, 0.58
5: C1-C2-O3-C4 -1°; C2-O3-C4-C5 77°; O3-C4-C5-C6 -147°; C5-C6-C7-C8 -86°; O3-C4-C10-C11 -50°, 1.40

### Fc1ccc([C@H]2CC[C@@H](S)CC2)cc1

1: C4-C5-C6-C7 119°; C8-C9-S10-H23 -172°; C5 on C6 equatorial; S10 on C9 axial, 0.00
2: C4-C5-C6-C7 117°; C8-C9-S10-H23 64°; C5 on C6 equatorial; S10 on C9 axial, 0.26
3: C4-C5-C6-C7 112°; C8-C9-S10-H23 64°, 5.64
4: C4-C5-C6-C7 113°; C8-C9-S10-H23 173°, 5.92
5: C4-C5-C6-C7 -61°; C8-C9-S10-H23 -175°, 6.04